Computed bonds broken and formed (isolated molecules, 298.15 K, bond dissociation enthalpies in kcal/mol, from a machine-learned potential, ±0.5 kcal/mol):

CCC=CC(=O)CCO + Br → O=C(C=CBr)CCO + CC; broken C-C in CCC=CC(=O)CCO 101.5, Br-H in Br 87.2; formed C-Br in O=C(C=CBr)CCO 79.7, C-H in CC 101.0; ΔH 188.7 - 180.7 = 8.0 kcal/mol

CCC=CC(=O)CO + O → CCC=CC(=O)O + CO; broken C-C in CCC=CC(=O)CO 82.2, O-H in O 118.6; formed C-O in CCC=CC(=O)O 108.6, C-H in CO 96.0; ΔH 200.8 - 204.6 = -3.8 kcal/mol